# Bond lengths and angles (calculated, gas phase, atoms numbered as in the SMILES, hydrogens last)

## N[C@H](CCc1ccccc1)CC1CC1

bond	length (Å)
N1-C2	1.464
C2-C3	1.523
C3-C4	1.531
C4-C5	1.504
C5:C6	1.395
C6:C7	1.392
C7:C8	1.390
C8:C9	1.391
C9:C10	1.390
C2-C11	1.530
C11-C12	1.505
C12-C13	1.503
C13-C14	1.506
C10:C5	1.396
C14-C12	1.501

angle	value (degrees)
N1-C2-C3	108.9
N1-C2-C11	114.4
C3-C2-C11	110.3
C2-C3-C4	114.0
C3-C4-C5	112.2
C4-C5-C6	121.0
C4-C5-C10	120.5
C6-C5-C10	118.5
C5-C6-C7	120.8
C6-C7-C8	120.2
C7-C8-C9	119.5
C8-C9-C10	120.0
C9-C10-C5	120.9
C2-C11-C12	113.7

## COc1ccc(/C=C/C=C/O)cc1

bond	length (Å)
C1-O2	1.414
O2-C3	1.359
C3:C4	1.399
C4:C5	1.380
C5:C6	1.405
C6-C7	1.461
C7=C8	1.345
C8-C9	1.446
C9=C10	1.340
C10-O11	1.359
C6:C12	1.393
C12:C13	1.395
C13:C3	1.389

angle	value (degrees)
C1-O2-C3	116.8
O2-C3-C4	115.7
O2-C3-C13	124.7
C4-C3-C13	119.6
C3-C4-C5	120.4
C4-C5-C6	121.3
C5-C6-C7	123.4
C5-C6-C12	117.4
C7-C6-C12	119.3
C6-C7-C8	126.8
C7-C8-C9	123.6
C8-C9-C10	122.6
C9-C10-O11	126.1
C6-C12-C13	122.1

## COc1ccc(/C=C\C=C/O)cc1

bond	length (Å)
C1-O2	1.414
O2-C3	1.359
C3:C4	1.397
C4:C5	1.381
C5:C6	1.403
C6-C7	1.466
C7=C8	1.348
C8-C9	1.450
C9=C10	1.342
C10-O11	1.358
C6:C12	1.394
C12:C13	1.394
C13:C3	1.391

angle	value (degrees)
C1-O2-C3	116.9
O2-C3-C4	115.8
O2-C3-C13	124.5
C4-C3-C13	119.6
C3-C4-C5	120.0
C4-C5-C6	121.5
C5-C6-C7	119.1
C5-C6-C12	117.6
C7-C6-C12	123.3
C6-C7-C8	127.6
C7-C8-C9	127.0
C8-C9-C10	124.5
C9-C10-O11	126.7
C6-C12-C13	121.6

## COc1ccc(/C=C\C=C\O)cc1

bond	length (Å)
C1-O2	1.414
O2-C3	1.360
C3:C4	1.392
C4:C5	1.393
C5:C6	1.394
C6-C7	1.470
C7=C8	1.347
C8-C9	1.449
C9=C10	1.340
C10-O11	1.357
C6:C12	1.402
C12:C13	1.383
C13:C3	1.396

angle	value (degrees)
C1-O2-C3	116.8
O2-C3-C4	124.5
O2-C3-C13	115.9
C4-C3-C13	119.6
C3-C4-C5	119.4
C4-C5-C6	122.0
C5-C6-C7	119.7
C5-C6-C12	117.5
C7-C6-C12	122.7
C6-C7-C8	127.1
C7-C8-C9	126.9
C8-C9-C10	121.6
C9-C10-O11	126.1
C6-C12-C13	121.3